# Bonds broken and formed (computed, gas phase, 298.15 K, bond dissociation enthalpies in kJ/mol, from a machine-learned potential, ±2 kJ/mol)

CC(=O)c1c[nH]c(Cl)n1 + C → Cc1c[nH]c(Cl)n1 + CC=O
Broken: C-C in CC(=O)c1c[nH]c(Cl)n1 442.6, C-H in C 438.0
Formed: C-C in Cc1c[nH]c(Cl)n1 461.9, C-H in CC=O 372.9
ΔH = 880.6 - 834.8 = 45.8 kJ/mol

COc1ncccc1CO + ClCl → COc1nccc(Cl)c1CO + Cl
Broken: C-H in COc1ncccc1CO 467.6, Cl-Cl in ClCl 242.0
Formed: C-Cl in COc1nccc(Cl)c1CO 401.1, H-Cl in Cl 431.1
ΔH = 709.6 - 832.2 = -122.6 kJ/mol

COCCOC(=O)C=CC#N + CCl → CCOC + N#CC=CC(=O)OCCl
Broken: C-C in COCCOC(=O)C=CC#N 359.5, C-Cl in CCl 349.7
Formed: C-C in CCOC 364.9, C-Cl in N#CC=CC(=O)OCCl 340.9
ΔH = 709.2 - 705.8 = 3.4 kJ/mol